Calculated interaction energies of CC(=N)O and N#Cc1ccccc1 (benzonitrile), H···N (isolated molecules, molecules kept rigid in the shapes that they have in contact, zero with the same shapes far apart, ±0.1 kcal/mol)

{"distance_angstrom": 1.56, "energy_kcal_per_mol": -3.1}
{"distance_angstrom": 1.76, "energy_kcal_per_mol": -7.2}
{"distance_angstrom": 1.96, "energy_kcal_per_mol": -8.1}
{"distance_angstrom": 2.16, "energy_kcal_per_mol": -7.6}
{"distance_angstrom": 2.36, "energy_kcal_per_mol": -6.6}
{"distance_angstrom": 2.66, "energy_kcal_per_mol": -5.1}
{"distance_angstrom": 2.96, "energy_kcal_per_mol": -3.8}
{"distance_angstrom": 3.46, "energy_kcal_per_mol": -2.3}
{"distance_angstrom": 3.96, "energy_kcal_per_mol": -1.4}
{"distance_angstrom": 4.96, "energy_kcal_per_mol": -0.6}
{"distance_angstrom": 5.96, "energy_kcal_per_mol": -0.3}
{"distance_angstrom": 7.96, "energy_kcal_per_mol": -0.1}